**Tautomeric equilibria, calculated (isolated molecules, 298.15 K, ±0.6 kcal/mol)**

tautomer A: tautomer B, ΔH (A to B) (kcal/mol), ΔG (A to B) (kcal/mol)
C[Si](C)(C)C(=O)C(O)=CCl: C[Si](C)(C)C(=O)C(=O)CCl, -0.7, -1.6
C=c1ccc(=C(O)C(=O)C(=O)O)cc1: Cc1ccc(C(=O)C(=O)C(=O)O)cc1, -15.8, -17.9
C=C1C=CC(C(=O)C(=O)C(=O)O)C=C1: Cc1ccc(C(=O)C(=O)C(=O)O)cc1, -31.2, -31.9